## Calculated electron affinities of radicals (gas phase, 298.15 K, from a machine-learned potential, ±0.02 eV)

radical: anion | electron affinity (eV)
- [O]c1cncs1: [O-]c1cncs1 | 2.348
- C#Cc1ccc([S])s1: C#Cc1ccc([S-])s1 | 2.547
- [S]c1cncs1: [S-]c1cncs1 | 2.560
- [C]#Cc1ccc(S)s1: [C-]#Cc1ccc(S)s1 | 3.242
- [C]#Cc1ccc(C#C)s1: [C-]#Cc1ccc(C#C)s1 | 3.324
- [C]#Cc1ccc(C#N)s1: [C-]#Cc1ccc(C#N)s1 | 3.779